Computed geometry and vibrations (isolated molecules, Å, at the energy minimum):

CN(C)[C@]12SCCCC[C@@H]1NC[C@H]2[Si](C)(C)C, C13H28N2SSi

Frequencies (harmonic, cm-1): 39, 50, 68, 105, 112, 127, 154, 157, 170, 174, 180, 187, 196, 209, 216, 225, 238, 248, 260, 287, 293, 324, 335, 358, 388, 392, 448, 462, 477, 489, 557, 591, 623, 644, 674, 682, 697, 700, 753, 763, 775, 820, 829, 858, 863, 872, 876, 894, 940, 947, 957, 963, 997, 1024, 1045, 1054, 1065, 1070, 1088, 1115, 1122, 1144, 1175, 1181, 1187, 1198, 1226, 1245, 1247, 1277, 1284, 1286, 1292, 1293, 1294, 1316, 1325, 1334, 1368, 1375, 1398, 1405, 1416, 1440, 1444, 1454, 1456, 1460, 1462, 1467, 1470, 1472, 1478, 1482, 1487, 1492, 1499, 1508, 1514, 1518, 1530, 2949, 2951, 2955, 2957, 3012, 3016, 3020, 3022, 3026, 3027, 3039, 3041, 3066, 3073, 3077, 3080, 3086, 3092, 3096, 3101, 3102, 3105, 3108, 3124, 3133, 3143, 3197, 3507
Zero-point energy: 1048.1 kJ/mol
Entropy at 298.15 K (vibrations below 60 cm^-1 counted as 60): 606.7 J/(mol K)
Rotational constants (GHz): 0.603, 0.309, 0.288

45
CN(C)[C@]12SCCCC[C@@H]1NC[C@H]2[Si](C)(C)C C13H28N2SSi
C 0.4381 -1.8122 -1.7381
N 1.1113 -1.2537 -0.5759
C 1.3678 -2.3425 0.3609
C 0.4346 -0.0894 0.0063
S 0.2694 1.2128 -1.2678
C 1.9526 1.3672 -1.8989
C 3.0306 1.7999 -0.9093
C 3.5167 0.6804 0.0125
C 2.7193 0.4656 1.2990
C 1.1954 0.5239 1.2184
N 0.5754 -0.1328 2.3700
C -0.8557 -0.0234 2.1022
C -0.9798 -0.4076 0.6158
Si -2.6344 0.1779 -0.1011
C -3.9226 -0.5949 1.0206
C -2.8695 2.0319 -0.0455
C -2.9132 -0.4582 -1.8350
H -0.5385 -2.2546 -1.4902
H 1.0656 -2.6035 -2.1471
H 0.2845 -1.0517 -2.4980
H 2.0733 -3.0301 -0.1059
H 0.4590 -2.9119 0.6050
H 1.7795 -1.9764 1.2918
H 2.2384 0.4254 -2.3697
H 1.8469 2.1153 -2.6862
H 2.6847 2.6622 -0.3340
H 3.8807 2.1425 -1.5048
H 3.5365 -0.2476 -0.5587
H 4.5463 0.8946 0.3063
H 3.0116 1.2349 2.0205
H 3.0178 -0.4852 1.7410
H 0.9055 1.5832 1.1980
H 0.8283 0.3419 3.2288
H -1.2209 1.0014 2.2649
H -1.4247 -0.6928 2.7462
H -1.0684 -1.4997 0.5787
H -3.8532 -0.2128 2.0402
H -3.8133 -1.6803 1.0618
H -4.9273 -0.3768 0.6541
H -3.9036 2.2651 -0.3093
H -2.6891 2.4300 0.9541
H -2.2137 2.5539 -0.7397
H -2.8498 -1.5469 -1.8713
H -2.1821 -0.0514 -2.5326
H -3.9099 -0.1734 -2.1781

CN(C)[C@]12SCCCC[C@@H]1NC[C@@H]2[Si](C)(C)C, C13H28N2SSi

Frequencies (harmonic, cm-1): 47, 72, 80, 97, 117, 127, 139, 140, 157, 166, 170, 180, 187, 194, 208, 218, 239, 248, 262, 271, 290, 304, 331, 345, 378, 387, 409, 444, 464, 511, 561, 594, 623, 645, 672, 682, 694, 700, 758, 766, 769, 809, 818, 825, 860, 863, 879, 899, 933, 937, 950, 966, 989, 1015, 1045, 1052, 1071, 1079, 1099, 1108, 1118, 1125, 1154, 1182, 1195, 1220, 1224, 1248, 1255, 1273, 1287, 1290, 1292, 1297, 1299, 1312, 1320, 1346, 1351, 1381, 1388, 1391, 1424, 1434, 1441, 1456, 1458, 1460, 1460, 1468, 1472, 1473, 1478, 1488, 1494, 1496, 1507, 1510, 1516, 1528, 1543, 2975, 2977, 2985, 2999, 3022, 3024, 3026, 3028, 3029, 3036, 3048, 3052, 3060, 3062, 3070, 3076, 3083, 3100, 3101, 3104, 3105, 3106, 3107, 3130, 3131, 3147, 3157, 3548
Zero-point energy: 1047.8 kJ/mol
Entropy at 298.15 K (vibrations below 60 cm^-1 counted as 60): 611.5 J/(mol K)
Rotational constants (GHz): 0.639, 0.293, 0.272

45
CN(C)[C@]12SCCCC[C@@H]1NC[C@@H]2[Si](C)(C)C C13H28N2SSi
C 2.3700 0.4709 0.0897
N 1.0799 0.8406 0.6465
C 1.0609 0.5059 2.0667
C -0.1105 0.4583 -0.1121
S 0.0889 0.9535 -1.8562
C 0.1842 2.7567 -1.7084
C -1.1681 3.4451 -1.5128
C -1.6127 3.6556 -0.0578
C -1.2174 2.5717 0.9487
C -1.3951 1.1386 0.4543
N -1.8489 0.2280 1.5190
C -1.4216 -1.1421 1.1786
C -0.5798 -1.0291 -0.1088
Si 0.4772 -2.5598 -0.4534
C 1.4671 -2.3813 -2.0266
C 1.5662 -3.0978 0.9730
C -0.7755 -3.9305 -0.7073
H 3.1400 0.9595 0.6871
H 2.5686 -0.6069 0.1174
H 2.4581 0.8080 -0.9382
H 1.2396 -0.5618 2.2503
H 1.8592 1.0632 2.5577
H 0.1113 0.7761 2.5164
H 0.8929 2.9971 -0.9145
H 0.6294 3.0673 -2.6534
H -1.1342 4.4226 -1.9992
H -1.9164 2.8635 -2.0523
H -2.6988 3.7730 -0.0564
H -1.2073 4.6027 0.3034
H -1.8206 2.6965 1.8492
H -0.1784 2.7077 1.2466
H -2.1101 1.1339 -0.3767
H -2.8537 0.2778 1.6054
H -0.8385 -1.5512 2.0066
H -2.2740 -1.8057 1.0229
H -1.2961 -1.0707 -0.9414
H 0.8139 -2.1233 -2.8617
H 1.9562 -3.3282 -2.2643
H 2.2324 -1.6099 -1.9601
H 1.9679 -4.0883 0.7476
H 2.4088 -2.4365 1.1651
H 0.9905 -3.1843 1.8961
H -1.4608 -3.6955 -1.5234
H -1.3709 -4.1030 0.1909
H -0.2738 -4.8678 -0.9545

CN(C)[C@H]1[C@@H](Br)[C@H](C=O)[C@@H]1CCO, C9H16BrNO2

Frequencies (harmonic, cm-1): 45, 59, 76, 86, 110, 118, 144, 192, 194, 214, 240, 253, 267, 290, 303, 337, 376, 430, 447, 537, 555, 572, 705, 742, 803, 884, 917, 930, 959, 983, 992, 1035, 1047, 1071, 1093, 1109, 1113, 1128, 1148, 1176, 1184, 1193, 1208, 1226, 1256, 1263, 1267, 1300, 1316, 1326, 1335, 1356, 1385, 1413, 1422, 1441, 1458, 1473, 1488, 1497, 1500, 1509, 1518, 1528, 1755, 2910, 2933, 2945, 3000, 3007, 3038, 3056, 3061, 3081, 3083, 3089, 3112, 3127, 3130, 3156, 3860
Zero-point energy: 645.3 kJ/mol
Entropy at 298.15 K (vibrations below 60 cm^-1 counted as 60): 515.7 J/(mol K)
Rotational constants (GHz): 0.702, 0.420, 0.349

29
CN(C)[C@H]1[C@@H](Br)[C@H](C=O)[C@@H]1CCO C9H16BrNO2
C -2.3705 -2.0774 0.8108
N -1.6126 -1.3167 -0.1680
C -2.4673 -0.3578 -0.8422
C -0.4971 -0.6711 0.4694
C 0.6748 -1.5379 0.9795
Br 0.9386 -3.1773 -0.0184
C 1.6450 -0.4429 0.5115
C 2.0460 0.4898 1.6210
O 1.5186 0.5036 2.7111
C 0.4981 0.1307 -0.3933
C 0.3232 1.6319 -0.5331
C 1.3175 2.2553 -1.4878
O 2.6289 2.0156 -0.9849
H -2.8025 -1.4341 1.5928
H -1.7231 -2.8136 1.2837
H -3.1794 -2.6066 0.3103
H -1.9176 0.1354 -1.6415
H -3.3091 -0.8847 -1.2880
H -2.8642 0.4112 -0.1601
H -0.8145 -0.0484 1.3257
H 0.6887 -1.8010 2.0304
H 2.5319 -0.7668 -0.0278
H 2.8538 1.1934 1.3747
H 0.5725 -0.3430 -1.3747
H -0.6793 1.8465 -0.9082
H 0.4000 2.1165 0.4431
H 1.1322 3.3286 -1.5737
H 1.2051 1.8060 -2.4794
H 3.2623 2.4144 -1.5828

CN(C)[C@H]1[C@H](C#N)[C@@H]1C(C)(C)C, C10H18N2

Frequencies (harmonic, cm-1): 54, 71, 108, 114, 143, 194, 233, 246, 253, 258, 282, 286, 297, 313, 348, 372, 378, 416, 452, 480, 496, 534, 640, 735, 842, 862, 927, 949, 952, 960, 965, 1022, 1030, 1058, 1066, 1078, 1098, 1115, 1125, 1129, 1194, 1216, 1236, 1256, 1262, 1307, 1320, 1326, 1370, 1401, 1408, 1433, 1442, 1459, 1488, 1490, 1492, 1493, 1496, 1504, 1507, 1514, 1517, 1522, 1530, 2285, 2953, 2958, 3023, 3028, 3036, 3067, 3080, 3081, 3100, 3102, 3104, 3108, 3113, 3127, 3129, 3134, 3143, 3188
Zero-point energy: 698.8 kJ/mol
Entropy at 298.15 K (vibrations below 60 cm^-1 counted as 60): 479.7 J/(mol K)
Rotational constants (GHz): 1.151, 0.747, 0.524

30
CN(C)[C@H]1[C@H](C#N)[C@@H]1C(C)(C)C C10H18N2
C -2.4585 -0.9122 -2.1509
N -1.0466 -0.7676 -1.8346
C -0.3816 0.0866 -2.8056
C -0.8753 -0.2530 -0.5121
C -0.8991 -1.2625 0.6142
C -1.5924 -0.9618 1.8358
N -2.1601 -0.7360 2.8196
C 0.3899 -0.5570 0.2119
C 1.1646 0.4239 1.0804
C 1.7440 -0.3370 2.2728
C 2.3077 0.9715 0.2230
C 0.3289 1.6023 1.5774
H -2.9858 0.0530 -2.1520
H -2.9321 -1.5623 -1.4175
H -2.5657 -1.3631 -3.1358
H 0.6741 0.1712 -2.5547
H -0.8148 1.0973 -2.8392
H -0.4694 -0.3563 -3.7962
H -1.3558 0.6992 -0.2841
H -0.9752 -2.2955 0.3075
H 1.0343 -1.2362 -0.3353
H 2.3423 -1.1857 1.9379
H 2.3854 0.3169 2.8646
H 0.9517 -0.7114 2.9209
H 2.9167 1.6665 0.8023
H 2.9547 0.1667 -0.1289
H 1.9201 1.5050 -0.6464
H -0.5205 1.2886 2.1810
H 0.9557 2.2437 2.1980
H -0.0371 2.2055 0.7459

CN(C)[C@H]1[C@@H](C#N)[C@@H]1C(C)(C)C, C10H18N2

Frequencies (harmonic, cm-1): 30, 84, 98, 108, 132, 179, 227, 249, 251, 264, 278, 285, 292, 309, 334, 372, 378, 415, 447, 485, 495, 534, 653, 772, 799, 904, 906, 942, 950, 953, 961, 1016, 1049, 1053, 1065, 1070, 1097, 1116, 1125, 1128, 1192, 1217, 1233, 1259, 1263, 1306, 1322, 1327, 1372, 1402, 1405, 1430, 1443, 1463, 1487, 1490, 1491, 1493, 1494, 1502, 1506, 1512, 1516, 1520, 1528, 2291, 2946, 2952, 3024, 3027, 3035, 3053, 3082, 3087, 3101, 3104, 3105, 3107, 3111, 3114, 3130, 3135, 3145, 3192
Zero-point energy: 698.1 kJ/mol
Entropy at 298.15 K (vibrations below 60 cm^-1 counted as 60): 481.4 J/(mol K)
Rotational constants (GHz): 1.216, 0.690, 0.524

30
CN(C)[C@H]1[C@@H](C#N)[C@@H]1C(C)(C)C C10H18N2
C -2.2104 -1.5280 -1.9562
N -1.0911 -0.6277 -1.7335
C -1.3545 0.6863 -2.2944
C -0.7794 -0.5293 -0.3454
C 0.1203 -1.5929 0.2560
C 0.6121 -2.6523 -0.5816
N 1.0050 -3.5250 -1.2328
C 0.6188 -0.1784 0.0283
C 1.0058 0.7451 1.1699
C 0.0907 0.6136 2.3847
C 2.4389 0.4148 1.5840
C 0.9372 2.1802 0.6476
H -1.9712 -2.5129 -1.5607
H -2.3881 -1.6221 -3.0257
H -3.1346 -1.1680 -1.4797
H -1.5370 0.5913 -3.3631
H -0.4882 1.3281 -2.1452
H -2.2302 1.1700 -1.8357
H -1.5799 -0.1953 0.3169
H -0.0981 -1.8952 1.2694
H 1.2710 -0.1029 -0.8349
H 0.1269 -0.3873 2.8155
H -0.9451 0.8505 2.1417
H 0.4149 1.3112 3.1570
H 2.7734 1.0858 2.3760
H 2.5099 -0.6096 1.9514
H 3.1215 0.5188 0.7397
H 1.5896 2.3116 -0.2168
H -0.0804 2.4359 0.3482
H 1.2522 2.8836 1.4192

CN(C)[C@H]1[C@H]2CN[C@H]2C[C@H]1C(=O)Cc1ncns1, C12H18N4OS

Frequencies (harmonic, cm-1): 24, 39, 68, 83, 110, 112, 139, 167, 194, 215, 250, 255, 262, 285, 318, 338, 352, 383, 411, 462, 501, 530, 546, 575, 639, 646, 660, 685, 705, 769, 789, 803, 831, 870, 882, 896, 915, 927, 944, 952, 962, 994, 1008, 1026, 1062, 1070, 1076, 1089, 1112, 1114, 1134, 1157, 1178, 1184, 1197, 1201, 1215, 1217, 1237, 1253, 1272, 1296, 1308, 1318, 1326, 1331, 1343, 1355, 1370, 1379, 1383, 1396, 1429, 1441, 1444, 1473, 1492, 1497, 1497, 1510, 1515, 1520, 1531, 1764, 2842, 2917, 2925, 3032, 3043, 3052, 3055, 3075, 3084, 3091, 3099, 3112, 3121, 3123, 3132, 3141, 3226, 3550
Zero-point energy: 788.5 kJ/mol
Entropy at 298.15 K (vibrations below 60 cm^-1 counted as 60): 541.6 J/(mol K)
Rotational constants (GHz): 0.762, 0.235, 0.209

36
CN(C)[C@H]1[C@H]2CN[C@H]2C[C@H]1C(=O)Cc1ncns1 C12H18N4OS
C 0.9888 -2.7954 -0.1390
N 0.9323 -1.8865 0.9897
C 1.2519 -2.5988 2.2130
C -0.3671 -1.2578 1.1028
C -0.4594 -0.2270 2.2347
C 0.5711 0.9167 2.1828
N -0.4190 1.7612 1.4614
C -1.5128 0.8007 1.7519
C -2.1116 0.2417 0.4730
C -0.9259 -0.5244 -0.1413
C 0.0293 0.3767 -0.9139
O 1.2339 0.2572 -0.8913
C -0.6143 1.3870 -1.8434
C 0.2875 1.9142 -2.9088
N -0.1839 2.5920 -3.9306
C 0.8631 2.9633 -4.7207
N 2.0839 2.6278 -4.3829
S 1.9939 1.7709 -2.9766
H 1.9629 -3.2804 -0.1572
H 0.2148 -3.5794 -0.0848
H 0.8745 -2.2467 -1.0700
H 2.2185 -3.0856 2.1001
H 1.3185 -1.9066 3.0498
H 0.5022 -3.3703 2.4590
H -1.1304 -2.0322 1.3267
H -0.6149 -0.6858 3.2062
H 0.8289 1.2926 3.1738
H 1.4742 0.7170 1.6090
H -0.5501 2.6854 1.8474
H -2.2458 1.1397 2.4836
H -2.5242 1.0145 -0.1720
H -2.9124 -0.4618 0.7093
H -1.2862 -1.2418 -0.8856
H -1.5075 0.9735 -2.3136
H -0.9462 2.2197 -1.2204
H 0.6816 3.5285 -5.6221